# Conformers (calculated, gas phase, atoms numbered as in the SMILES, hydrogens last, ±0.4 kJ/mol)

## CS(=O)(=O)c1ccc(OC(F)(F)F)nc1

| conformer | shape | energy above the lowest (kJ/mol) |
| --- | --- | --- |
| 1 | C1-S2-C5-C6 -90°; C7-C8-O9-C10 179°; C8-O9-C10-F11 -179° | 0.0 |
| 2 | C1-S2-C5-C6 -93°; C7-C8-O9-C10 100°; C8-O9-C10-F11 62° | 10.8 |

## CS(=O)(=O)c1ccc(OC[C@@]2(/C=N/O)CN2)c2ccccc12

| conformer | shape | energy above the lowest (kJ/mol) |
| --- | --- | --- |
| 1 | C1-S2-C5-C6 -108°; C7-C8-O9-C10 1°; C8-O9-C10-C11 180°; O9-C10-C11-C12 -62°; C10-C11-C12-N13 -144°; hydrogen bond N16-H···N13 2.29 Å | 0.0 |
| 2 | C1-S2-C5-C6 107°; C7-C8-O9-C10 0°; C8-O9-C10-C11 -179°; O9-C10-C11-C12 57°; C10-C11-C12-N13 -149°; hydrogen bond N16-H···N13 2.30 Å | 2.2 |
| 3 | C1-S2-C5-C6 -108°; C7-C8-O9-C10 -4°; C8-O9-C10-C11 -177°; O9-C10-C11-C12 63°; C10-C11-C12-N13 116° | 13.5 |
| 4 | C1-S2-C5-C6 0°; C7-C8-O9-C10 -4°; C8-O9-C10-C11 77°; O9-C10-C11-C12 38°; C10-C11-C12-N13 -148°; hydrogen bond N16-H···N13 2.28 Å | 16.9 |